Computed positions (Å), relaxed molecules. Atoms in the order of the SMILES, hydrogens last

O=C(O)/C=C/C=C/CO

atom x y z
O1 -1.894 -2.991 1.038
C2 -2.381 -2.082 0.413
O3 -3.681 -2.070 0.042
C4 -1.680 -0.870 -0.043
C5 -0.374 -0.711 0.214
C6 0.395 0.444 -0.194
C7 1.703 0.565 0.067
C8 2.543 1.741 -0.322
O9 1.814 2.812 -0.883
H10 -4.058 -2.894 0.375
H11 -2.255 -0.132 -0.585
H12 0.135 -1.498 0.760
H13 -0.117 1.229 -0.739
H14 2.216 -0.231 0.596
H15 3.263 1.438 -1.083
H16 3.125 2.070 0.545
H17 1.248 3.177 -0.199

C=C(C)CCCc1ccc(OC)cc1

atom x y z
C1 -1.019 -0.230 2.772
C2 -2.047 -0.477 1.957
C3 -3.437 -0.014 2.280
C4 -1.872 -1.250 0.678
C5 -2.326 -0.491 -0.570
C6 -1.549 0.808 -0.802
C7 -0.082 0.571 -1.045
C8 0.349 -0.095 -2.199
C9 1.688 -0.353 -2.425
C10 2.645 0.056 -1.493
O11 3.937 -0.244 -1.801
C12 4.925 0.180 -0.885
C13 2.242 0.725 -0.344
C14 0.885 0.973 -0.134
H15 -1.155 0.307 3.701
H16 -0.020 -0.565 2.527
H17 -3.788 0.718 1.551
H18 -4.138 -0.850 2.254
H19 -3.481 0.443 3.267
H20 -0.824 -1.533 0.568
H21 -2.451 -2.175 0.748
H22 -3.392 -0.264 -0.501
H23 -2.204 -1.142 -1.438
H24 -1.667 1.463 0.063
H25 -1.981 1.330 -1.658
H26 -0.380 -0.414 -2.934
H27 2.021 -0.865 -3.317
H28 4.782 -0.283 0.094
H29 5.875 -0.139 -1.298
H30 4.921 1.265 -0.774
H31 2.961 1.055 0.391
H32 0.579 1.486 0.769

SC[SiH2]Oc1ccccc1

atom x y z
S1 3.688 -3.144 -0.217
C2 2.972 -1.572 -0.788
Si3 1.297 -1.380 -0.011
O4 0.735 0.103 -0.461
C5 -0.472 0.664 -0.155
C6 -1.415 0.016 0.637
C7 -2.628 0.643 0.912
C8 -2.901 1.906 0.404
C9 -1.950 2.545 -0.387
C10 -0.738 1.930 -0.667
H11 3.623 -2.886 1.094
H12 3.646 -0.742 -0.584
H13 2.882 -1.671 -1.869
H14 1.425 -1.456 1.459
H15 0.392 -2.445 -0.478
H16 -1.214 -0.969 1.037
H17 -3.358 0.134 1.525
H18 -3.843 2.388 0.619
H19 -2.152 3.527 -0.790
H20 0.010 2.411 -1.280

C=CO[C@H](C=C)/C=C/[S@](C)=O

atom x y z
C1 1.864 1.195 -1.170
C2 1.398 1.864 -0.115
O3 0.156 1.813 0.432
C4 -0.824 1.041 -0.254
C5 -2.163 1.534 0.205
C6 -3.126 1.910 -0.631
C7 -0.689 -0.430 0.024
C8 0.103 -0.941 0.960
S9 0.109 -2.695 1.221
C10 1.843 -2.923 0.798
O11 -0.686 -3.305 0.131
H12 2.879 1.382 -1.483
H13 1.285 0.473 -1.724
H14 2.013 2.561 0.435
H15 -0.731 1.215 -1.330
H16 -2.315 1.539 1.278
H17 -2.970 1.904 -1.701
H18 -4.090 2.233 -0.270
H19 -1.299 -1.106 -0.567
H20 0.734 -0.346 1.608
H21 2.059 -3.983 0.897
H22 2.459 -2.346 1.486
H23 1.989 -2.593 -0.229

O=C=CCOC(F)(F)F

atom x y z
O1 -2.586 -2.211 1.155
C2 -1.975 -1.619 0.369
C3 -1.301 -0.928 -0.528
C4 -0.476 0.237 -0.127
O5 0.913 -0.177 -0.081
C6 1.782 0.816 0.133
F7 2.997 0.306 0.193
F8 1.762 1.737 -0.841
F9 1.542 1.473 1.276
H10 -1.328 -1.284 -1.545
H11 -0.568 1.041 -0.855
H12 -0.761 0.610 0.854

O=C(O)[C@H]1CCC=C[C@H]1CF

atom x y z
O1 1.867 -0.254 -2.140
C2 1.706 -0.699 -1.035
O3 2.301 -1.830 -0.606
C4 0.849 -0.082 0.042
C5 0.485 1.358 -0.290
C6 -0.200 2.015 0.900
C7 -1.230 1.119 1.521
C8 -1.325 -0.187 1.260
C9 -0.411 -0.924 0.319
C10 -1.194 -1.289 -0.931
F11 -0.505 -2.239 -1.675
H12 2.777 -2.190 -1.366
H13 1.442 -0.100 0.961
H14 -0.172 1.375 -1.160
H15 1.380 1.911 -0.574
H16 0.541 2.282 1.660
H17 -0.668 2.952 0.596
H18 -1.919 1.563 2.228
H19 -2.102 -0.772 1.739
H20 -0.108 -1.865 0.783
H21 -1.357 -0.423 -1.572
H22 -2.157 -1.721 -0.661

CSc1cc(Oc2ccccc2)no1

atom x y z
C1 2.972 1.127 3.894
S2 1.343 0.486 4.328
C3 0.700 0.196 2.742
C4 -0.478 -0.355 2.351
C5 -0.398 -0.280 0.938
O6 -1.369 -0.745 0.139
C7 -1.252 -0.552 -1.237
C8 -1.375 -1.677 -2.034
C9 -1.355 -1.530 -3.417
C10 -1.208 -0.271 -3.984
C11 -1.089 0.848 -3.164
C12 -1.115 0.716 -1.782
N13 0.712 0.257 0.502
O14 1.427 0.569 1.676
H15 3.550 0.378 3.362
H16 2.884 2.029 3.300
H17 3.450 1.356 4.844
H18 -1.274 -0.752 2.953
H19 -1.490 -2.645 -1.569
H20 -1.450 -2.402 -4.047
H21 -1.188 -0.158 -5.058
H22 -0.980 1.830 -3.600
H23 -1.018 1.576 -1.136

C=C[C@H](O/C=C\C(C)C)c1ccccc1

atom x y z
C1 -3.119 2.028 -0.579
C2 -2.552 1.514 0.509
C3 -1.802 0.214 0.567
O4 -0.589 0.494 1.265
C5 0.080 -0.629 1.670
C6 1.404 -0.660 1.807
C7 2.337 0.466 1.476
C8 3.144 0.874 2.706
C9 3.268 0.061 0.334
C10 -1.537 -0.403 -0.783
C11 -0.436 -0.002 -1.536
C12 -0.213 -0.547 -2.794
C13 -1.092 -1.493 -3.312
C14 -2.192 -1.897 -2.566
C15 -2.409 -1.355 -1.302
H16 -3.660 2.961 -0.529
H17 -3.060 1.531 -1.538
H18 -2.619 2.031 1.459
H19 -2.387 -0.496 1.167
H20 -0.548 -1.484 1.901
H21 1.835 -1.579 2.187
H22 1.736 1.318 1.155
H23 3.818 1.698 2.471
H24 3.748 0.036 3.061
H25 2.489 1.187 3.519
H26 3.875 -0.799 0.623
H27 2.701 -0.213 -0.556
H28 3.944 0.877 0.078
H29 0.244 0.733 -1.126
H30 0.646 -0.234 -3.371
H31 -0.917 -1.919 -4.290
H32 -2.875 -2.637 -2.959
H33 -3.262 -1.675 -0.716